## Bond strengths, calculated (isolated molecules, 298.15 K, ±0.5 kcal/mol)

### O=C(O)c1ccnc(C(F)(F)F)c1

bond	radicals formed	bond dissociation enthalpy (kcal/mol)
C-O	O=[C]c1ccnc(C(F)(F)F)c1 + [OH]	110.0
C-C	O=[C]O + FC(F)(F)c1c[c]ccn1	103.8
C-C	O=C(O)c1c[c]ncc1 + F[C](F)F	103.2
C-F	O=C(O)c1ccnc([C](F)F)c1 + [F]	117.7
O-H	[O]C(=O)c1ccnc(C(F)(F)F)c1 + [H]	110.4
C-H	O=C(O)c1[c]cnc(C(F)(F)F)c1 + [H]	115.3
C-H	O=C(O)c1c[c]nc(C(F)(F)F)c1 + [H]	108.1
C-H	O=C(O)c1[c]c(C(F)(F)F)ncc1 + [H]	115.6

### CPC(C)(C)C

bond	radicals formed	bond dissociation enthalpy (kcal/mol)
C-P	[CH3] + CC(C)(C)[PH]	72.8
C-P	C[PH] + C[C](C)C	67.3
C-C	CP[C](C)C + [CH3]	83.3
C-H	[CH2]PC(C)(C)C + [H]	96.9
P-H	C[P]C(C)(C)C + [H]	81.0
C-H	[CH2]C(C)(C)PC + [H]	100.6

### CSc1cc(C#Cc2ccccc2)c[nH]1

bond	radicals formed	bond dissociation enthalpy (kcal/mol)
C-S	[CH3] + [S]c1cc(C#Cc2ccccc2)c[nH]1	58.6
C-S	C[S] + C(#Cc1c[c][nH]c1)c1ccccc1	94.2
C-C	CSc1c[c]c[nH]1 + [C]#Cc1ccccc1	147.2
C-C	[C]#Cc1c[nH]c(SC)c1 + [c]1ccccc1	133.9
C-H	[CH2]Sc1cc(C#Cc2ccccc2)c[nH]1 + [H]	95.1
C-H	CSc1[c]c(C#Cc2ccccc2)c[nH]1 + [H]	120.7
C-H	CSc1cc(C#Cc2[c]cccc2)c[nH]1 + [H]	113.7
C-H	CSc1cc(C#Cc2c[c]ccc2)c[nH]1 + [H]	112.6
C-H	CSc1cc(C#Cc2cc[c]cc2)c[nH]1 + [H]	112.9
C-H	CSc1cc(C#Cc2ccccc2)[c][nH]1 + [H]	120.1
N-H	CSC1=CC(C#Cc2ccccc2)=C[N]1 + [H]	84.9

### C=CC(Cl)CC(C=C)C(=O)O

bond	radicals formed	bond dissociation enthalpy (kcal/mol)
C-C	[CH]=C + C=CC(C[CH]Cl)C(=O)O	98.6
C-Cl	C=C[CH]CC(C=C)C(=O)O + [Cl]	71.0
C-C	C=C[CH]Cl + [CH2]C(C=C)C(=O)O	76.1
C-C	[CH2]C(Cl)C=C + C=C[CH]C(=O)O	70.6
C-C	C=CC(Cl)C[CH]C(=O)O + [CH]=C	93.5
C-C	C=C[CH]CC(Cl)C=C + O=[C]O	77.2
C-O	C=CC(Cl)CC([C]=O)C=C + [OH]	109.1
C-H	[CH]=CC(Cl)CC(C=C)C(=O)O + [H]	111.8
C-H	C=[C]C(Cl)CC(C=C)C(=O)O + [H]	108.3
C-H	C=C[C](Cl)CC(C=C)C(=O)O + [H]	82.7
C-H	C=CC(Cl)[CH]C(C=C)C(=O)O + [H]	99.9
C-H	C=C[C](CC(Cl)C=C)C(=O)O + [H]	81.4
C-H	C=[C]C(CC(Cl)C=C)C(=O)O + [H]	109.3
C-H	[CH]=CC(CC(Cl)C=C)C(=O)O + [H]	111.7
O-H	C=CC(Cl)CC(C=C)C([O])=O + [H]	110.0